Electron affinities of radicals, computed (gas phase, 298.15 K, ±0.6 kcal/mol):

radical: anion; electron affinity (kcal/mol)
N#C[CH]C(O)(O)Oc1ccccc1: N#C[CH-]C(O)(O)Oc1ccccc1; 53.9
N#CCC([O])(O)Oc1ccccc1: N#CCC([O-])(O)Oc1ccccc1; 92.2